Conformers (computed, gas phase, atoms numbered as in the SMILES, hydrogens last, ±0.4 kJ/mol):

NC(=O)NCCO

conformer	shape	energy above the lowest (kJ/mol)
1	H8-N1-C2-O3 12°; N1-C2-N4-C5 -179°; C2-N4-C5-C6 68°; N4-C5-C6-O7 -84°; C5-C6-O7-H15 40°; hydrogen bond O7-H···O3 1.87 Å	0.0
2	H8-N1-C2-O3 150°; N1-C2-N4-C5 -167°; C2-N4-C5-C6 80°; N4-C5-C6-O7 61°; C5-C6-O7-H15 -168°	2.0
3	H8-N1-C2-O3 15°; N1-C2-N4-C5 -168°; C2-N4-C5-C6 -164°; N4-C5-C6-O7 -59°; C5-C6-O7-H15 176°	4.5
4	H8-N1-C2-O3 -150°; N1-C2-N4-C5 169°; C2-N4-C5-C6 175°; N4-C5-C6-O7 56°; C5-C6-O7-H15 71°	5.0
5	H8-N1-C2-O3 17°; N1-C2-N4-C5 171°; C2-N4-C5-C6 -80°; N4-C5-C6-O7 -61°; C5-C6-O7-H15 174°	5.7

NC(=O)NCl

conformer	shape	energy above the lowest (kJ/mol)
1	H6-N1-C2-O3 -172°; N1-C2-N4-Cl5 27°	0.0
2	H6-N1-C2-O3 150°; N1-C2-N4-Cl5 -167°	11.5

NC(=O)NO

conformer	shape	energy above the lowest (kJ/mol)
1	H6-N1-C2-O3 -12°; N1-C2-N4-O5 -26°; C2-N4-O5-H9 123°	0.0
2	H6-N1-C2-O3 152°; N1-C2-N4-O5 -171°; C2-N4-O5-H9 0°; hydrogen bond O5-H···O3 1.93 Å	7.6
3	H6-N1-C2-O3 16°; N1-C2-N4-O5 -19°; C2-N4-O5-H9 -65°	10.9

NC(=O)Nc1ccc(F)cc1

conformer	shape	energy above the lowest (kJ/mol)
1	H12-N1-C2-O3 -13°; N1-C2-N4-C5 177°; C2-N4-C5-C6 -169°	0.0
2	H12-N1-C2-O3 155°; N1-C2-N4-C5 4°; C2-N4-C5-C6 -51°	1.0